Enthalpies of isomers, calculated (isolated molecules, 298.15 K):

C15H27N3O (±0.8 kcal/mol):

isomer: relative enthalpy (kcal/mol)
- C#C[C@@H]1CC[C@H](NN)[C@@]2(C)[C@@H](OCC)CC[C@@]12CN: 71.5
- O/N=C/N1CC[C@@H]2CCNCC[C@H]3CCCC[C@@]32C1: 45.7
- C1CC[C@@H]2[C@H](C1)NCN2CO[C@H]1C[C@H]2CCN[C@H]2C1: 23.5
- C=C[C@@H]1NCC[C@@H]2CCCNCC[C@H]2[C@@H]1NC(C)=O: 21.3
- CC(=O)N[C@@H]1CC[C@@]23CCNC[C@@H]2CC[C@@]13N(C)C: 5.7
- O=C(N[C@@H]1CCNC[C@@H]2CCC[C@H]21)[C@H]1CCCNC1: 0.0

C11H19BClNO3S (±0.3 kcal/mol):

- C#CN1[C@@H](B(O)O)[C@@H](S)[C@@]1(OCC)C(C)(C)CCl: 6.1
- C#CN1[C@@H](B(O)O)[C@H](S)[C@]1(OCC)C(C)(C)CCl: 4.2
- C#CN1[C@@H](B(O)O)[C@H](S)[C@@]1(OCC)C(C)(C)CCl: 1.0
- C#CN1[C@@H](B(O)O)[C@@H](S)[C@]1(OCC)C(C)(C)CCl: 0.0

C13H22N2O (±0.3 kcal/mol):

- O=C(CC1CCC1)[C@@H]1C[C@@H]2CNCC[C@H]2N1: 1.5
- O=C(CC1CCC1)[C@@H]1C[C@H]2CNCC[C@@H]2N1: 1.4
- O=C(CC1CCC1)[C@@H]1C[C@@H]2CNCC[C@@H]2N1: 0.9
- O=C(CC1CCC1)[C@@H]1C[C@H]2CNCC[C@H]2N1: 0.0

C12H18BF3N6O2 (±0.3 kcal/mol):

- N[C@@]1(N(C/N=C(\c2cncnc2)C(F)(F)F)B(O)O)CCCNC1: 1.8
- N[C@@]1(N(C/N=C(/c2cncnc2)C(F)(F)F)B(O)O)CCCNC1: 0.0

C19H26FNO2 (±0.3 kcal/mol):

- Fc1cc(CO[C@@H]2CCO[C@@H]3C[C@H]4CCCC[C@@H]4[C@@H]3C2)ccn1: 3.4
- Fc1cc(CO[C@@H]2CCO[C@@H]3C[C@@H]4CCCC[C@@H]4[C@@H]3C2)ccn1: 2.3
- Fc1cc(CO[C@@H]2CCO[C@@H]3C[C@H]4CCCC[C@H]4[C@@H]3C2)ccn1: 2.3
- Fc1cc(CO[C@@H]2CCO[C@@H]3C[C@@H]4CCCC[C@H]4[C@@H]3C2)ccn1: 0.0

C8H14O2S (±0.2 kcal/mol):

- CC(C)(C)[C@@H](O)/C=C\C(=O)S: 0.6
- CC(C)(C)[C@@H](O)/C=C/C(=O)S: 0.0

C8H8O2 (±0.5 kcal/mol):

- C#CC(=C=O)CCC(C)=O: 5.6
- C#CCCC(=C=O)C(C)=O: 0.0

C11H9N7OS3 (±0.3 kcal/mol):

- NC(=O)c1cc(Sc2ncnn2/C=C\c2ncsc2S)n[nH]1: 3.0
- NC(=O)c1cc(Sc2ncnn2/C=C/c2ncsc2S)n[nH]1: 0.0